# Bond lengths and angles, calculated (isolated molecules, atoms numbered as in the SMILES, hydrogens last)

## CC[C@@](C)(CO)[C@H]1C[C@](CCO)(N[C@@H](SC)n2nnc(OC)n2)C1

{"bond": "C1-C2", "length_angstrom": 1.524}
{"bond": "C2-C3", "length_angstrom": 1.540}
{"bond": "C3-C4", "length_angstrom": 1.527}
{"bond": "C3-C5", "length_angstrom": 1.537}
{"bond": "C5-O6", "length_angstrom": 1.419}
{"bond": "C3-C7", "length_angstrom": 1.534}
{"bond": "C7-C8", "length_angstrom": 1.553}
{"bond": "C8-C9", "length_angstrom": 1.552}
{"bond": "C9-C10", "length_angstrom": 1.522}
{"bond": "C10-C11", "length_angstrom": 1.525}
{"bond": "C11-O12", "length_angstrom": 1.422}
{"bond": "C9-N13", "length_angstrom": 1.465}
{"bond": "N13-C14", "length_angstrom": 1.408}
{"bond": "C14-S15", "length_angstrom": 1.811}
{"bond": "S15-C16", "length_angstrom": 1.802}
{"bond": "C14-N17", "length_angstrom": 1.487}
{"bond": "N17:N18", "length_angstrom": 1.309}
{"bond": "N18:N19", "length_angstrom": 1.323}
{"bond": "N19:C20", "length_angstrom": 1.345}
{"bond": "C20-O21", "length_angstrom": 1.322}
{"bond": "O21-C22", "length_angstrom": 1.433}
{"bond": "C20:N23", "length_angstrom": 1.330}
{"bond": "C9-C24", "length_angstrom": 1.566}
{"bond": "C24-C7", "length_angstrom": 1.544}
{"bond": "N23:N17", "length_angstrom": 1.329}

{"angle": "C1-C2-C3", "value_degrees": 116.1}
{"angle": "C2-C3-C4", "value_degrees": 110.4}
{"angle": "C2-C3-C5", "value_degrees": 106.2}
{"angle": "C2-C3-C7", "value_degrees": 109.1}
{"angle": "C4-C3-C5", "value_degrees": 109.5}
{"angle": "C4-C3-C7", "value_degrees": 109.4}
{"angle": "C5-C3-C7", "value_degrees": 112.2}
{"angle": "C3-C5-O6", "value_degrees": 115.6}
{"angle": "C3-C7-C8", "value_degrees": 122.4}
{"angle": "C3-C7-C24", "value_degrees": 119.8}
{"angle": "C8-C7-C24", "value_degrees": 88.2}
{"angle": "C7-C8-C9", "value_degrees": 89.8}
{"angle": "C8-C9-C10", "value_degrees": 116.9}
{"angle": "C8-C9-N13", "value_degrees": 112.1}

## CC[C@@](C)(CO)[C@H]1C[C@](CCO)(N[C@H](SC)n2nnc(OC)n2)C1

{"bond": "C1-C2", "length_angstrom": 1.524}
{"bond": "C2-C3", "length_angstrom": 1.536}
{"bond": "C3-C4", "length_angstrom": 1.527}
{"bond": "C3-C5", "length_angstrom": 1.532}
{"bond": "C5-O6", "length_angstrom": 1.422}
{"bond": "C3-C7", "length_angstrom": 1.529}
{"bond": "C7-C8", "length_angstrom": 1.548}
{"bond": "C8-C9", "length_angstrom": 1.548}
{"bond": "C9-C10", "length_angstrom": 1.523}
{"bond": "C10-C11", "length_angstrom": 1.512}
{"bond": "C11-O12", "length_angstrom": 1.430}
{"bond": "C9-N13", "length_angstrom": 1.470}
{"bond": "N13-C14", "length_angstrom": 1.415}
{"bond": "C14-S15", "length_angstrom": 1.810}
{"bond": "S15-C16", "length_angstrom": 1.802}
{"bond": "C14-N17", "length_angstrom": 1.483}
{"bond": "N17:N18", "length_angstrom": 1.309}
{"bond": "N18:N19", "length_angstrom": 1.320}
{"bond": "N19:C20", "length_angstrom": 1.346}
{"bond": "C20-O21", "length_angstrom": 1.324}
{"bond": "O21-C22", "length_angstrom": 1.434}
{"bond": "C20:N23", "length_angstrom": 1.330}
{"bond": "C9-C24", "length_angstrom": 1.554}
{"bond": "C24-C7", "length_angstrom": 1.542}
{"bond": "N23:N17", "length_angstrom": 1.332}

{"angle": "C1-C2-C3", "value_degrees": 115.9}
{"angle": "C2-C3-C4", "value_degrees": 111.0}
{"angle": "C2-C3-C5", "value_degrees": 111.0}
{"angle": "C2-C3-C7", "value_degrees": 107.4}
{"angle": "C4-C3-C5", "value_degrees": 107.1}
{"angle": "C4-C3-C7", "value_degrees": 112.0}
{"angle": "C5-C3-C7", "value_degrees": 108.4}
{"angle": "C3-C5-O6", "value_degrees": 113.7}
{"angle": "C3-C7-C8", "value_degrees": 121.5}
{"angle": "C3-C7-C24", "value_degrees": 120.8}
{"angle": "C8-C7-C24", "value_degrees": 87.6}
{"angle": "C7-C8-C9", "value_degrees": 88.8}
{"angle": "C8-C9-C10", "value_degrees": 116.3}
{"angle": "C8-C9-N13", "value_degrees": 109.8}

## CC[C@@](C)(CO)c1ncsn1

{"bond": "C1-C2", "length_angstrom": 1.524}
{"bond": "C2-C3", "length_angstrom": 1.539}
{"bond": "C3-C4", "length_angstrom": 1.531}
{"bond": "C3-C5", "length_angstrom": 1.531}
{"bond": "C5-O6", "length_angstrom": 1.414}
{"bond": "C3-C7", "length_angstrom": 1.507}
{"bond": "C7:N8", "length_angstrom": 1.373}
{"bond": "N8:C9", "length_angstrom": 1.305}
{"bond": "C9:S10", "length_angstrom": 1.703}
{"bond": "S10:N11", "length_angstrom": 1.647}
{"bond": "N11:C7", "length_angstrom": 1.318}

{"angle": "C1-C2-C3", "value_degrees": 115.4}
{"angle": "C2-C3-C4", "value_degrees": 109.0}
{"angle": "C2-C3-C5", "value_degrees": 110.0}
{"angle": "C2-C3-C7", "value_degrees": 108.8}
{"angle": "C4-C3-C5", "value_degrees": 109.8}
{"angle": "C4-C3-C7", "value_degrees": 108.7}
{"angle": "C5-C3-C7", "value_degrees": 110.4}
{"angle": "C3-C5-O6", "value_degrees": 113.8}
{"angle": "C3-C7-N8", "value_degrees": 119.7}
{"angle": "C3-C7-N11", "value_degrees": 122.1}
{"angle": "N8-C7-N11", "value_degrees": 118.2}
{"angle": "C7-N8-C9", "value_degrees": 108.6}
{"angle": "N8-C9-S10", "value_degrees": 112.6}
{"angle": "C9-S10-N11", "value_degrees": 92.2}

## CC[C@@](C)(COC(F)(F)F)Oc1ccno1

{"bond": "C1-C2", "length_angstrom": 1.522}
{"bond": "C2-C3", "length_angstrom": 1.524}
{"bond": "C3-C4", "length_angstrom": 1.515}
{"bond": "C3-C5", "length_angstrom": 1.526}
{"bond": "C5-O6", "length_angstrom": 1.438}
{"bond": "O6-C7", "length_angstrom": 1.338}
{"bond": "C7-F8", "length_angstrom": 1.336}
{"bond": "C7-F9", "length_angstrom": 1.321}
{"bond": "C7-F10", "length_angstrom": 1.338}
{"bond": "C3-O11", "length_angstrom": 1.461}
{"bond": "O11-C12", "length_angstrom": 1.328}
{"bond": "C12:C13", "length_angstrom": 1.357}
{"bond": "C13:C14", "length_angstrom": 1.416}
{"bond": "C14:N15", "length_angstrom": 1.308}
{"bond": "N15:O16", "length_angstrom": 1.405}
{"bond": "O16:C12", "length_angstrom": 1.343}

{"angle": "C1-C2-C3", "value_degrees": 114.8}
{"angle": "C2-C3-C4", "value_degrees": 110.8}
{"angle": "C2-C3-C5", "value_degrees": 112.0}
{"angle": "C2-C3-O11", "value_degrees": 104.2}
{"angle": "C4-C3-C5", "value_degrees": 111.8}
{"angle": "C4-C3-O11", "value_degrees": 111.0}
{"angle": "C5-C3-O11", "value_degrees": 106.8}
{"angle": "C3-C5-O6", "value_degrees": 106.3}
{"angle": "C5-O6-C7", "value_degrees": 115.0}
{"angle": "O6-C7-F8", "value_degrees": 112.7}
{"angle": "O6-C7-F9", "value_degrees": 108.2}
{"angle": "O6-C7-F10", "value_degrees": 112.4}
{"angle": "F8-C7-F9", "value_degrees": 108.4}
{"angle": "F8-C7-F10", "value_degrees": 106.7}

## CC[C@@](C)(COCF)C[C@@H](C)N1C[C@@H]2[C@@H]1SCC[C@]2(C=O)[N+](=O)[O-]

{"bond": "C1-C2", "length_angstrom": 1.523}
{"bond": "C2-C3", "length_angstrom": 1.538}
{"bond": "C3-C4", "length_angstrom": 1.530}
{"bond": "C3-C5", "length_angstrom": 1.523}
{"bond": "C5-O6", "length_angstrom": 1.425}
{"bond": "O6-C7", "length_angstrom": 1.366}
{"bond": "C7-F8", "length_angstrom": 1.389}
{"bond": "C3-C9", "length_angstrom": 1.537}
{"bond": "C9-C10", "length_angstrom": 1.530}
{"bond": "C10-C11", "length_angstrom": 1.529}
{"bond": "C10-N12", "length_angstrom": 1.466}
{"bond": "N12-C13", "length_angstrom": 1.493}
{"bond": "C13-C14", "length_angstrom": 1.540}
{"bond": "C14-C15", "length_angstrom": 1.518}
{"bond": "C15-S16", "length_angstrom": 1.809}
{"bond": "S16-C17", "length_angstrom": 1.824}
{"bond": "C17-C18", "length_angstrom": 1.534}
{"bond": "C18-C19", "length_angstrom": 1.549}
{"bond": "C19-C20", "length_angstrom": 1.530}
{"bond": "C20=O21", "length_angstrom": 1.201}
{"bond": "C19-N22", "length_angstrom": 1.515}
{"bond": "N22=O23", "length_angstrom": 1.223}
{"bond": "N22-O24", "length_angstrom": 1.220}
{"bond": "C15-N12", "length_angstrom": 1.463}
{"bond": "C19-C14", "length_angstrom": 1.505}

{"angle": "C1-C2-C3", "value_degrees": 115.6}
{"angle": "C2-C3-C4", "value_degrees": 110.0}
{"angle": "C2-C3-C5", "value_degrees": 106.0}
{"angle": "C2-C3-C9", "value_degrees": 112.2}
{"angle": "C4-C3-C5", "value_degrees": 108.7}
{"angle": "C4-C3-C9", "value_degrees": 107.9}
{"angle": "C5-C3-C9", "value_degrees": 112.0}
{"angle": "C3-C5-O6", "value_degrees": 109.7}
{"angle": "C5-O6-C7", "value_degrees": 113.0}
{"angle": "O6-C7-F8", "value_degrees": 110.8}
{"angle": "C3-C9-C10", "value_degrees": 117.9}
{"angle": "C9-C10-C11", "value_degrees": 109.9}
{"angle": "C9-C10-N12", "value_degrees": 110.2}
{"angle": "C11-C10-N12", "value_degrees": 114.3}

## CC[C@@](C)(COCF)C[C@@H](C)N1C[C@@H]2[C@H]1SCC[C@]2(C=O)[N+](=O)[O-]

{"bond": "C1-C2", "length_angstrom": 1.524}
{"bond": "C2-C3", "length_angstrom": 1.541}
{"bond": "C3-C4", "length_angstrom": 1.529}
{"bond": "C3-C5", "length_angstrom": 1.521}
{"bond": "C5-O6", "length_angstrom": 1.427}
{"bond": "O6-C7", "length_angstrom": 1.367}
{"bond": "C7-F8", "length_angstrom": 1.387}
{"bond": "C3-C9", "length_angstrom": 1.539}
{"bond": "C9-C10", "length_angstrom": 1.536}
{"bond": "C10-C11", "length_angstrom": 1.521}
{"bond": "C10-N12", "length_angstrom": 1.459}
{"bond": "N12-C13", "length_angstrom": 1.480}
{"bond": "C13-C14", "length_angstrom": 1.535}
{"bond": "C14-C15", "length_angstrom": 1.546}
{"bond": "C15-S16", "length_angstrom": 1.803}
{"bond": "S16-C17", "length_angstrom": 1.810}
{"bond": "C17-C18", "length_angstrom": 1.543}
{"bond": "C18-C19", "length_angstrom": 1.525}
{"bond": "C19-C20", "length_angstrom": 1.546}
{"bond": "C20=O21", "length_angstrom": 1.201}
{"bond": "C19-N22", "length_angstrom": 1.523}
{"bond": "N22=O23", "length_angstrom": 1.217}
{"bond": "N22-O24", "length_angstrom": 1.223}
{"bond": "C15-N12", "length_angstrom": 1.472}
{"bond": "C19-C14", "length_angstrom": 1.512}

{"angle": "C1-C2-C3", "value_degrees": 116.1}
{"angle": "C2-C3-C4", "value_degrees": 107.8}
{"angle": "C2-C3-C5", "value_degrees": 110.3}
{"angle": "C2-C3-C9", "value_degrees": 108.7}
{"angle": "C4-C3-C5", "value_degrees": 109.9}
{"angle": "C4-C3-C9", "value_degrees": 110.0}
{"angle": "C5-C3-C9", "value_degrees": 110.1}
{"angle": "C3-C5-O6", "value_degrees": 109.0}
{"angle": "C5-O6-C7", "value_degrees": 113.1}
{"angle": "O6-C7-F8", "value_degrees": 110.9}
{"angle": "C3-C9-C10", "value_degrees": 117.2}
{"angle": "C9-C10-C11", "value_degrees": 112.1}
{"angle": "C9-C10-N12", "value_degrees": 109.6}
{"angle": "C11-C10-N12", "value_degrees": 108.3}